## Enthalpies of isomers, computed (isolated molecules, 298.15 K)

### C8H10O (±0.8 kJ/mol)

isomer	ΔH relative to the lowest isomer listed (kJ/mol)
C#CCC(=C)/C=C\OC	9
C#CCC(=C)/C=C/OC	0

### C9H12N2OS (±2 kJ/mol)

isomer	ΔH relative to the lowest isomer listed (kJ/mol)
N[C@H](C(=O)NCS)c1ccccc1	35
CSNC(=O)NCc1ccccc1	35
CSCN(C=O)Cc1ccncc1	92
CC(=O)NCSCc1ccncc1	43
NC(=O)CSCc1ccc(N)cc1	0
O=C(NCS)NCc1ccccc1	17
N[C@H](S)C(=O)NCc1ccccc1	35
OCCNC(=S)Nc1ccccc1	70
CSC[C@H](N=O)c1ccc(N)cc1	286
OCNC(=S)NCc1ccccc1	57
Cc1ccc(NC(=S)NCO)cc1	42
CSCC(=N)OCc1ccncc1	127

### C15H17N (±1.1 kJ/mol)

isomer	ΔH relative to the lowest isomer listed (kJ/mol)
C#CC[C@H]1C=CCC[C@@H]1c1ccc(N)cc1	0
C#CC[C@H]1C=CCC[C@H]1c1ccc(N)cc1	8

### C14H20O2 (±1.1 kJ/mol)

isomer	ΔH relative to the lowest isomer listed (kJ/mol)
Cc1ccc(C[C@H](O)[C@@H](O)C2CCC2)cc1	0
Cc1ccc(C[C@H](O)[C@H](O)C2CCC2)cc1	5

### C3H4N2O2 (±0.7 kJ/mol)

isomer	ΔH relative to the lowest isomer listed (kJ/mol)
N=C/C=C\[N+](=O)[O-]	8
N=C/C=C/[N+](=O)[O-]	0

### C3H6F2N2 (±0.7 kJ/mol)

isomer	ΔH relative to the lowest isomer listed (kJ/mol)
N[C@H]1N[C@@H]1C(F)F	0
N[C@H]1N[C@H]1C(F)F	5

### C11H14ClN (±2 kJ/mol)

isomer	ΔH relative to the lowest isomer listed (kJ/mol)
Cl[C@H](CCC1CC1)c1ccncc1	64
C=C(C)CC[C@H](Cl)c1ccncc1	24
CC(C)C/N=C/c1ccc(Cl)cc1	0
CN(/C=C/Cc1ccccc1)CCl	43
CCC/C(=N\C)c1ccc(Cl)cc1	15
CN(/C=C/Cl)CCc1ccccc1	66
C=CC[C@H](Cl)CCc1ccncc1	29
CCN(C)/C=C/c1ccc(Cl)cc1	41

### C11H10F3N3O6 (±4 kJ/mol)

isomer	ΔH relative to the lowest isomer listed (kJ/mol)
C[C@](/C=N/O)(Oc1nc(C(=O)O)c(C=O)cc1N)OC(F)(F)F	0
O=C(OCC(F)(F)F)c1cc([N+](=O)[O-])c(NC/C=N/O)cc1O	234